**Computed conformers of CP(C)(=O)c1cccc(Br)c1 (isolated molecules, atoms numbered as in the SMILES, hydrogens last, ±0.4 kJ/mol)**

conformer: shape, energy above the lowest (kJ/mol)
- 1: C1-P2-C5-C6 -125°, 0.00
- 2: C1-P2-C5-C6 55°, 1.15